Calculated conformers of CN(C)[C@H](CO)c1cnc[nH]1 (isolated molecules, atoms numbered as in the SMILES, hydrogens last, ±0.004 eV):

conformer: shape, ΔE (eV)
1: C1-N2-C4-C5 -172°; N2-C4-C5-O6 -177°; C4-C5-O6-H21 52°; N2-C4-C7-C8 -145°, 0.000
2: C1-N2-C4-C5 74°; N2-C4-C5-O6 48°; C4-C5-O6-H21 -31°; N2-C4-C7-C8 -98°; hydrogen bond O6-H···N2 2.10 Å, 0.003
3: C1-N2-C4-C5 97°; N2-C4-C5-O6 -61°; C4-C5-O6-H21 73°; N2-C4-C7-C8 -88°; hydrogen bond N11-H···O6 2.21 Å, 0.043
4: C1-N2-C4-C5 -172°; N2-C4-C5-O6 -55°; C4-C5-O6-H21 -169°; N2-C4-C7-C8 -124°, 0.052
5: C1-N2-C4-C5 -156°; N2-C4-C5-O6 -74°; C4-C5-O6-H21 177°; N2-C4-C7-C8 -88°; hydrogen bond N11-H···O6 2.13 Å, 0.055